# Computed enthalpies of homolysis of CC(=O)Nc1nc(Cl)cs1 (gas phase, 298.15 K, ±2 kJ/mol)

bond: radicals formed; enthalpy of homolysis (kJ/mol)
C-N: C[C]=O + [NH]c1nc(Cl)cs1; 338
C-C: [CH3] + O=[C]Nc1nc(Cl)cs1; 382
N-H: CC(=O)[N]c1nc(Cl)cs1 + [H]; 397
C-Cl: CC(=O)Nc1n[c]cs1 + [Cl]; 407
C-H: [CH2]C(=O)Nc1nc(Cl)cs1 + [H]; 409
C-N: CC([NH])=O + Clc1cs[c]n1; 477
C-H: CC(=O)Nc1nc(Cl)[c]s1 + [H]; 502